Reaction thermochemistry (computed, gas phase, 298.15 K, machine-learned potential, ±0.7 kcal/mol):

reaction,type,heat of reaction (kcal/mol),ΔG (kcal/mol)
CC(C)C (isobutane) + CCPCN ⇌ CC(C)(C)CPCN + C (methane),reverse of the exchange of groups with methane,-5.2,-3.0
O=C(CCl)c1cccc2ccc(F)cc12 + Cl (hydrogen chloride) ⇌ CC(=O)c1cccc2ccc(F)cc12 + ClCl (chlorine),reverse of the chlorination of a saturated carbon,24.4,23.6
CS(=O)(=O)c1c[nH]c(S(=O)(=O)CCl)n1 + Cl (hydrogen chloride) ⇌ CS(=O)(=O)c1c[nH]c(S(C)(=O)=O)n1 + ClCl (chlorine),reverse of the chlorination of a saturated carbon,22.4,21.6
Oc1ncc(F)cc1Cl + Cl (hydrogen chloride) ⇌ Oc1ccc(F)cn1 + ClCl (chlorine),reverse of the chlorination of the aromatic ring,26.2,25.7
CC=NC(Cl)B(O)O + Cl (hydrogen chloride) ⇌ CC=NCB(O)O + ClCl (chlorine),reverse of the chlorination of a saturated carbon,30.0,29.2
CS(=O)(=O)CC(O)(O)c1cccc(C=O)c1 ⇌ CS(=O)(=O)CC(=O)c1cccc(C=O)c1 + O (water),reverse of the hydration of the carbonyl group,8.1,-4.1